Distorted molecules: computed positions (Å) and forces (kcal/mol/Å, ±0.2); atoms in the order of the SMILES, hydrogens last

O=C(O)[C@H]1C(=O)OC[C@H]1C(F)F

Energy above the relaxed shape: 41.6 kcal/mol

O1: at (-1.119, 1.103, 2.180); force (51.0, 61.1, 134.8)
C2: at (-1.488, 0.667, 1.212); force (-65.8, -101.4, -198.2)
O3: at (-2.661, 0.967, 0.587); force (0.9, 4.0, 4.6)
C4: at (-0.688, -0.535, 0.357); force (4.3, 153.6, -21.6)
C5: at (-0.904, -0.443, -1.119); force (-56.6, -17.9, -82.7)
O6: at (-1.963, -0.170, -1.700); force (56.6, -10.4, 27.3)
O7: at (0.226, -0.898, -1.854); force (-101.0, 47.8, 14.6)
C8: at (1.211, -1.006, -0.932); force (24.4, -93.5, 71.0)
C9: at (0.765, -0.396, 0.427); force (63.0, 35.8, -4.3)
C10: at (1.364, 1.111, 0.468); force (-42.8, -54.1, 4.2)
F11: at (2.695, 1.011, 0.284); force (-4.1, 9.0, 10.2)
F12: at (0.845, 1.745, -0.616); force (2.2, 9.3, 1.6)
H13: at (-2.798, 0.594, -0.343); force (23.1, 3.6, 31.7)
H14: at (-1.060, -1.380, 0.695); force (-37.5, -97.4, 37.1)
H15: at (1.291, -2.165, -0.708); force (15.3, 48.2, -12.8)
H16: at (2.074, -0.573, -1.331); force (35.8, 6.7, -7.0)
H17: at (1.158, -0.916, 1.282); force (12.6, -5.1, 3.2)
H18: at (1.043, 1.625, 1.395); force (18.5, 0.8, -13.9)

CC(C)(C)/C=C/OCc1ccccc1

Energy above the relaxed shape: 8.5 kcal/mol

C1: at (-1.447, 0.080, -2.072); force (-0.1, 0.0, 0.4)
C2: at (0.073, 0.044, -2.247); force (0.2, -0.6, 0.1)
C3: at (0.517, 1.278, -3.024); force (0.0, 0.2, -0.5)
C4: at (0.451, -1.211, -3.040); force (0.2, 0.5, 0.4)
C5: at (0.704, -0.043, -0.879); force (-0.7, -0.8, -0.5)
C6: at (1.589, 0.825, -0.388); force (1.1, 1.3, 0.7)
O7: at (2.200, 0.793, 0.830); force (-1.0, 1.0, -2.8)
C8: at (1.873, -0.293, 1.678); force (-96.2, -6.5, -102.7)
C9: at (0.486, -0.202, 2.265); force (-1.8, -0.6, -1.0)
C10: at (-0.070, 1.036, 2.575); force (0.8, 0.5, -0.3)
C11: at (-1.335, 1.114, 3.144); force (-1.0, -0.2, 0.6)
C12: at (-2.053, -0.047, 3.416); force (-0.1, 0.8, -0.2)
C13: at (-1.501, -1.285, 3.112); force (-0.4, -0.6, 0.4)
C14: at (-0.237, -1.360, 2.537); force (0.1, -0.2, -0.2)
H15: at (-1.794, -0.796, -1.522); force (0.1, 0.1, -0.1)
H16: at (-1.750, 0.967, -1.516); force (0.0, 0.1, 0.0)
H17: at (-1.945, 0.092, -3.043); force (0.0, 0.0, -0.1)
H18: at (1.597, 1.284, -3.181); force (-0.1, -0.1, 0.0)
H19: at (0.038, 1.285, -4.004); force (0.0, 0.1, 0.2)
H20: at (0.237, 2.196, -2.507); force (0.1, -0.1, 0.1)
H21: at (-0.045, -1.213, -4.011); force (-0.2, -0.1, -0.3)
H22: at (0.152, -2.112, -2.503); force (-0.2, -0.2, 0.0)
H23: at (1.528, -1.255, -3.201); force (0.1, 0.0, 0.0)
H24: at (0.372, -0.881, -0.276); force (0.2, 0.2, -0.1)
H25: at (1.928, 1.688, -0.941); force (-0.1, -0.2, -0.1)
H26: at (1.995, -1.239, 1.142); force (-1.6, -0.3, -1.6)
H27: at (2.528, -0.258, 2.376); force (100.7, 5.7, 107.9)
H28: at (0.487, 1.936, 2.353); force (-0.3, -0.3, -0.1)
H29: at (-1.762, 2.079, 3.376); force (0.1, -0.2, -0.1)
H30: at (-3.039, 0.015, 3.854); force (0.1, 0.0, 0.1)
H31: at (-2.056, -2.191, 3.312); force (0.2, 0.2, 0.0)
H32: at (0.186, -2.326, 2.288); force (-0.1, 0.2, -0.1)